Relaxed molecules: computed positions (Å); atoms in the order of the SMILES, hydrogens last

22
C6H11NO4
N -2.381 -0.732 1.085
C -1.862 -1.200 -0.211
C -0.946 -0.163 -0.846
C 0.368 0.076 -0.064
C 1.556 0.200 -1.024
C 2.913 0.003 -0.369
O 3.556 -1.003 -0.525
O 3.362 1.004 0.391
C 0.253 1.300 0.840
O 1.004 2.249 0.759
O -0.726 1.289 1.726
H -3.210 -0.169 0.946
H -2.654 -1.511 1.668
H -1.292 -2.112 -0.033
H -2.668 -1.450 -0.904
H -1.487 0.777 -0.980
H -0.692 -0.515 -1.845
H 0.533 -0.786 0.590
H 1.480 -0.580 -1.777
H 1.518 1.172 -1.519
H 2.661 1.678 0.469
H -1.289 0.475 1.625

Bonds of each atom but hydrogen, with their lengths:
N1: C2 1.472, H12 1.012, H13 1.011
C2: N1 1.472, C3 1.522, H14 1.090, H15 1.092
C3: C2 1.522, C4 1.548, H16 1.093, H17 1.089
C4: C3 1.548, C5 1.532, C9 1.526, H18 1.095
C5: C4 1.532, C6 1.520, H19 1.087, H20 1.091
C6: C5 1.520, O7 1.204, O8 1.335
O7: C6 1.204
O8: C6 1.335, H21 0.976
C9: C4 1.526, O10 1.213, O11 1.320
O10: C9 1.213
O11: C9 1.320, H22 0.995

Double bonds: C6=O7, C9=O10

SMILES: NCC[C@@H](CC(=O)O)C(=O)O

32
C15H15NO
C 0.583 -0.794 -4.769
C -0.249 0.452 -4.618
O 0.059 1.502 -5.137
C -1.489 0.337 -3.748
C -1.096 0.261 -2.293
C -0.499 1.361 -1.673
C -0.107 1.298 -0.344
C -0.291 0.134 0.409
C 0.130 0.067 1.823
C 1.292 0.707 2.263
C 1.691 0.646 3.589
C 0.935 -0.060 4.526
N 1.298 -0.070 5.874
C -0.229 -0.700 4.098
C -0.621 -0.636 2.769
C -0.886 -0.964 -0.217
C -1.282 -0.899 -1.548
H 0.810 -1.213 -3.789
H 1.500 -0.568 -5.304
H 0.013 -1.544 -5.318
H -2.044 -0.561 -4.022
H -2.109 1.210 -3.939
H -0.347 2.272 -2.239
H 0.329 2.170 0.124
H 1.908 1.240 1.552
H 2.598 1.146 3.902
H 0.956 -0.864 6.390
H 2.279 0.078 6.041
H -0.838 -1.237 4.814
H -1.538 -1.123 2.467
H -1.021 -1.883 0.335
H -1.737 -1.764 -2.012

Bonds of each atom but hydrogen, with their lengths:
C1: C2 1.506, H18 1.090, H19 1.085, H20 1.090
C2: C1 1.506, O3 1.211, C4 1.519
O3: C2 1.211
C4: C2 1.519, C5 1.509, H21 1.091, H22 1.088
C5: C4 1.509, C6 1.397, C17 1.391
C6: C5 1.397, C7 1.387, H23 1.083
C7: C6 1.387, C8 1.398, H24 1.081
C8: C7 1.398, C9 1.477, C16 1.397
C9: C8 1.477, C10 1.398, C15 1.398
C10: C9 1.398, C11 1.386, H25 1.081
C11: C10 1.386, C12 1.396, H26 1.082
C12: C11 1.396, N13 1.396, C14 1.396
N13: C12 1.396, H27 1.007, H28 1.006
C14: C12 1.396, C15 1.387, H29 1.083
C15: C9 1.398, C14 1.387, H30 1.081
C16: C8 1.397, C17 1.390, H31 1.081
C17: C5 1.391, C16 1.390, H32 1.082

Double bond: C2=O3
Aromatic bonds: C5:C6, C5:C17, C6:C7, C7:C8, C8:C16, C9:C10, C9:C15, C10:C11, C11:C12, C12:C14, C14:C15, C16:C17

SMILES: CC(=O)Cc1ccc(-c2ccc(N)cc2)cc1

19
C5H11O2P
C -1.910 -0.293 -1.112
P -0.392 0.714 -1.359
C 0.376 -0.256 -2.714
C 0.625 0.076 0.040
C 0.132 0.587 1.383
C 1.030 0.191 2.522
O 2.082 -0.383 2.429
O 0.514 0.573 3.710
H -1.676 -1.350 -0.973
H -2.463 0.067 -0.245
H -2.557 -0.185 -1.982
H -0.204 -0.129 -3.627
H 1.384 0.114 -2.903
H 0.427 -1.320 -2.472
H 0.636 -1.017 0.032
H 1.653 0.405 -0.117
H 0.062 1.677 1.390
H -0.870 0.223 1.614
H 1.149 0.300 4.382

Bonds of each atom but hydrogen, with their lengths:
C1: P2 1.838, H9 1.091, H10 1.090, H11 1.090
P2: C1 1.838, C3 1.835, C4 1.844
C3: P2 1.835, H12 1.089, H13 1.090, H14 1.092
C4: P2 1.844, C5 1.519, H15 1.093, H16 1.091
C5: C4 1.519, C6 1.504, H17 1.092, H18 1.091
C6: C5 1.504, O7 1.202, O8 1.350
O7: C6 1.202
O8: C6 1.350, H19 0.964

Double bond: C6=O7

SMILES: CP(C)CCC(=O)O

24
C7H13N2OP
C -0.890 0.899 2.297
P -0.906 2.271 1.083
C 0.868 2.740 1.098
C -0.944 1.293 -0.479
O 0.095 0.312 -0.518
C 0.097 -0.543 -1.568
N -0.674 -0.564 -2.575
C 1.151 -1.597 -1.390
C 0.528 -2.906 -0.894
C -0.124 -2.746 0.408
N -0.635 -2.591 1.433
H -1.849 0.384 2.280
H -0.104 0.174 2.097
H -0.753 1.319 3.294
H 1.519 1.874 0.992
H 1.068 3.444 0.290
H 1.087 3.241 2.039
H -1.918 0.800 -0.548
H -0.842 1.978 -1.325
H -1.366 0.179 -2.556
H 1.905 -1.248 -0.687
H 1.618 -1.786 -2.353
H -0.218 -3.246 -1.612
H 1.289 -3.680 -0.804

Bonds of each atom but hydrogen, with their lengths:
C1: P2 1.832, H12 1.089, H13 1.088, H14 1.090
P2: C1 1.832, C3 1.835, C4 1.843
C3: P2 1.835, H15 1.089, H16 1.090, H17 1.088
C4: P2 1.843, O5 1.429, H18 1.094, H19 1.093
O5: C4 1.429, C6 1.354
C6: O5 1.354, N7 1.268, C8 1.501
N7: C6 1.268, H20 1.016
C8: C6 1.501, C9 1.532, H21 1.088, H22 1.087
C9: C8 1.532, C10 1.465, H23 1.090, H24 1.089
C10: C9 1.465, N11 1.156
N11: C10 1.156

Double bond: C6=N7
Triple bond: C10#N11

SMILES: CP(C)COC(=N)CCC#N

24
C7H14F2Si
C 2.226 0.058 0.952
C 1.122 0.224 -0.064
C 1.439 0.713 -1.271
C 0.476 0.941 -2.377
F 0.837 0.213 -3.472
F 0.509 2.250 -2.764
Si -0.626 -0.278 0.465
C -1.274 -1.643 -0.636
C -0.535 -0.927 2.215
C -1.763 1.204 0.438
H 2.027 0.656 1.843
H 2.301 -0.979 1.283
H 3.190 0.361 0.544
H 2.462 0.984 -1.519
H -0.556 0.694 -2.142
H -1.394 -1.335 -1.674
H -0.594 -2.496 -0.625
H -2.245 -1.986 -0.275
H -0.143 -0.182 2.907
H -1.535 -1.202 2.555
H 0.093 -1.815 2.286
H -1.845 1.659 -0.549
H -1.405 1.972 1.124
H -2.767 0.916 0.755

Bonds of each atom but hydrogen, with their lengths:
C1: C2 1.510, H11 1.091, H12 1.091, H13 1.090
C2: C1 1.510, C3 1.340, Si7 1.894
C3: C2 1.340, C4 1.484, H14 1.087
C4: C3 1.484, F5 1.364, F6 1.365, H15 1.087
F5: C4 1.364
F6: C4 1.365
Si7: C2 1.894, C8 1.870, C9 1.869, C10 1.868
C8: Si7 1.870, H16 1.089, H17 1.091, H18 1.091
C9: Si7 1.869, H19 1.090, H20 1.091, H21 1.090
C10: Si7 1.868, H22 1.090, H23 1.090, H24 1.092

Double bond: C2=C3

SMILES: C/C(=C/C(F)F)[Si](C)(C)C

22
C7H12O3
C 2.969 0.106 0.077
C 1.905 -0.218 -0.664
C 1.879 -0.022 -2.150
C 0.678 -0.811 -0.022
C -0.431 0.197 0.245
O -0.909 0.678 -0.999
C -1.557 -0.457 1.035
C -2.695 0.484 1.306
O -2.815 1.596 0.848
O -3.608 -0.051 2.134
H 3.851 0.543 -0.370
H 2.985 -0.061 1.145
H 2.813 0.408 -2.505
H 1.050 0.622 -2.436
H 1.726 -0.979 -2.651
H 0.953 -1.266 0.930
H 0.264 -1.597 -0.661
H -0.019 1.028 0.830
H -1.574 1.344 -0.792
H -1.200 -0.842 1.990
H -1.957 -1.306 0.476
H -4.307 0.607 2.235

Bonds of each atom but hydrogen, with their lengths:
C1: C2 1.336, H11 1.081, H12 1.081
C2: C1 1.336, C3 1.499, C4 1.506
C3: C2 1.499, H13 1.088, H14 1.088, H15 1.091
C4: C2 1.506, C5 1.522, H16 1.090, H17 1.094
C5: C4 1.522, O6 1.417, C7 1.523, H18 1.097
O6: C5 1.417, H19 0.964
C7: C5 1.523, C8 1.501, H20 1.090, H21 1.092
C8: C7 1.501, O9 1.209, O10 1.344
O9: C8 1.209
O10: C8 1.344, H22 0.965

Double bonds: C1=C2, C8=O9

SMILES: C=C(C)C[C@@H](O)CC(=O)O